## Computed geometry and vibrations (isolated molecules, Å, at the energy minimum)

### O=S(=O)(N[C@H]1CCOC1)[C@H]1CC[C@H]2Oc3nscc3[C@@H]21, C12H16N2O4S2

Frequencies (harmonic, cm-1): 20, 25, 47, 54, 71, 89, 118, 146, 164, 181, 232, 248, 288, 314, 315, 340, 370, 399, 430, 460, 470, 501, 536, 550, 600, 609, 619, 683, 699, 699, 742, 756, 769, 801, 812, 824, 836, 871, 895, 924, 927, 928, 933, 945, 950, 994, 1002, 1035, 1047, 1061, 1089, 1094, 1119, 1139, 1155, 1170, 1179, 1188, 1202, 1216, 1229, 1238, 1245, 1258, 1278, 1287, 1295, 1306, 1315, 1328, 1333, 1357, 1363, 1378, 1388, 1398, 1408, 1423, 1461, 1488, 1496, 1513, 1515, 1533, 1538, 1644, 2988, 3000, 3004, 3028, 3074, 3079, 3080, 3090, 3119, 3130, 3130, 3139, 3144, 3146, 3244, 3538
Zero-point energy: 752.6 kJ/mol
Entropy at 298.15 K (vibrations below 60 cm^-1 counted as 60): 565.7 J/(mol K)
Rotational constants (GHz): 0.426, 0.202, 0.177

36
C12H16N2O4S2
H 0.3518 -2.6058 -1.5224
H 2.6720 0.2191 1.7384
O -0.9005 2.0974 -2.3924
C -1.9039 -1.1310 1.3132
H 2.6660 -0.1830 0.0219
N 0.7657 1.2224 -0.7970
O -1.4287 2.0933 0.0471
H -2.4916 0.5903 2.5626
C -1.2296 -1.0012 -0.0078
S -0.8220 1.4898 -1.1017
O 2.9744 2.8914 0.1048
H 1.3317 1.6748 -1.5054
C -0.6881 -2.4486 -1.8054
H -0.1457 -0.9883 0.1665
C -1.5011 -0.1423 -1.2220
H 4.3820 1.4706 -0.2839
H 1.8753 3.0330 1.8629
H 0.5106 1.0871 1.2648
C -2.3685 -0.4688 2.4035
C 3.6762 1.7165 0.5047
H 4.2302 1.9168 1.4253
H -1.5845 -1.0132 -3.2234
C 1.7349 2.8384 0.7929
C -0.9025 -1.0088 -2.3776
H 1.0642 3.5797 0.3688
H -2.6137 -2.3773 -0.8805
C 2.6005 0.6345 0.7355
S -2.7719 -1.6373 3.5998
O -1.4473 -3.2929 0.5273
H 0.0384 -0.5851 -2.7210
C -1.9108 -2.5386 1.5699
C -1.5592 -2.3758 -0.5775
N -2.3369 -2.9768 2.7151
C 1.2806 1.4027 0.5669
H -0.9790 -3.2185 -2.5149
H -2.5689 0.0357 -1.3590

### O=S(=O)(N[C@H]1CCOC1)[C@@H]1CC[C@H]2Oc3nscc3[C@H]21, C12H16N2O4S2

Frequencies (harmonic, cm-1): 23, 36, 49, 79, 87, 95, 106, 153, 174, 186, 236, 243, 286, 294, 322, 337, 350, 394, 434, 457, 490, 498, 508, 573, 587, 643, 682, 690, 713, 735, 763, 791, 795, 822, 826, 835, 850, 852, 875, 890, 906, 925, 926, 933, 941, 950, 1001, 1004, 1046, 1052, 1073, 1081, 1095, 1115, 1133, 1166, 1169, 1181, 1201, 1209, 1215, 1230, 1242, 1254, 1260, 1275, 1295, 1320, 1333, 1337, 1342, 1356, 1367, 1370, 1374, 1396, 1407, 1441, 1452, 1483, 1497, 1501, 1516, 1530, 1540, 1627, 3023, 3048, 3062, 3070, 3080, 3086, 3093, 3100, 3110, 3111, 3122, 3126, 3139, 3140, 3232, 3565
Zero-point energy: 753.3 kJ/mol
Entropy at 298.15 K (vibrations below 60 cm^-1 counted as 60): 560.1 J/(mol K)
Rotational constants (GHz): 0.422, 0.257, 0.178

36
C12H16N2O4S2
C -2.0548 2.7155 -0.6382
C -1.0717 2.0681 2.5244
N 0.5127 -1.8002 0.5786
C 0.4054 -2.3372 -2.3092
H 1.7622 -3.9161 -1.6859
S 0.7851 -0.6475 1.7167
C 0.3220 2.0389 1.8957
H -1.3315 3.0349 2.9489
N -2.2809 3.5359 -1.6241
H 2.3486 -0.3231 -0.7369
C 1.5990 -2.3354 -0.2486
O -0.1357 -0.9330 2.7764
H -2.9310 1.2337 1.7207
C -1.1839 0.7919 0.4169
H -1.5575 -0.2294 0.3986
H 3.0866 -1.6596 -1.6262
C -1.3640 1.5070 -0.8803
C -2.0075 1.7015 1.3874
H 0.2210 -3.9452 -0.8271
H 2.3837 -2.7881 0.3566
C 0.9772 -3.2930 -1.2604
H -1.1462 1.3082 3.3008
O -2.3897 2.9020 0.6527
H 1.1285 1.9496 2.6207
H 0.4929 2.9462 1.3152
S -1.6091 2.8369 -2.9750
O 1.1610 -1.1244 -2.2037
C -1.0179 1.4269 -2.1941
H 0.9679 0.9793 0.0843
H 0.4953 -2.7315 -3.3207
O 2.1899 -0.5432 1.9646
C 0.2745 0.8570 0.9140
H -0.4482 0.6675 -2.7073
H -0.0939 -2.5053 0.9748
H -0.6414 -2.1018 -2.1134
C 2.1516 -1.2868 -1.1970